Bond dissociation enthalpy by substituent (computed, gas phase, 298.15 K, from a machine-learned potential, ±0.5 kcal/mol):

substituent: molecule, product, bond dissociation enthalpy (kcal/mol)
4-cyanophenyl: C=CC(OC(=O)CF)c1ccc(C#N)cc1, C=C[CH]c1ccc(C#N)cc1 + [O]C(=O)CF, 68.5
4-pyridyl: C=CC(OC(=O)CF)c1ccncc1, C=C[CH]c1ccncc1 + [O]C(=O)CF, 68.9
4-methoxyphenyl: C=CC(OC(=O)CF)c1ccc(OC)cc1, C=C[CH]c1ccc(OC)cc1 + [O]C(=O)CF, 69.8
carboxy: C=CC(OC(=O)CF)C(=O)O, C=C[CH]C(=O)O + [O]C(=O)CF, 70.0
H: C=CCOC(=O)CF, [CH2]C=C + [O]C(=O)CF, 75.8
cyclopropyl: C=CC(OC(=O)CF)C1CC1, C=C[CH]C1CC1 + [O]C(=O)CF, 76.3
fluoro: C=CC(F)OC(=O)CF, C=C[CH]F + [O]C(=O)CF, 80.4

tert-butyl: CC(C)(C)c1ccc(C(F)(F)F)nn1, CC(C)(C)c1c[c]c(C(F)(F)F)nn1 + [H], 112.0
dimethylamino: CN(C)c1ccc(C(F)(F)F)nn1, CN(C)c1c[c]c(C(F)(F)F)nn1 + [H], 112.3
methyl: Cc1ccc(C(F)(F)F)nn1, Cc1c[c]c(C(F)(F)F)nn1 + [H], 112.4
vinyl: C=Cc1ccc(C(F)(F)F)nn1, C=Cc1c[c]c(C(F)(F)F)nn1 + [H], 112.7
methoxy: COc1ccc(C(F)(F)F)nn1, COc1c[c]c(C(F)(F)F)nn1 + [H], 113.0
hydroxy: Oc1ccc(C(F)(F)F)nn1, Oc1c[c]c(C(F)(F)F)nn1 + [H], 113.5
fluoro: Fc1ccc(C(F)(F)F)nn1, Fc1c[c]c(C(F)(F)F)nn1 + [H], 113.6
cyano: N#Cc1ccc(C(F)(F)F)nn1, N#Cc1c[c]c(C(F)(F)F)nn1 + [H], 113.8

methylsulfonyl: CS(=O)(=O)CCCC(=O)OO, CS(=O)(=O)C[CH]CC(=O)OO + [H], 97.7
hydroxymethyl: O=C(CCCCO)OO, O=C(C[CH]CCO)OO + [H], 98.3
methylthio: CSCCCC(=O)OO, CSC[CH]CC(=O)OO + [H], 99.1
H: CCCC(=O)OO, C[CH]CC(=O)OO + [H], 99.5
cyclopropyl: O=C(CCCC1CC1)OO, O=C(C[CH]CC1CC1)OO + [H], 99.8
carboxy: O=C(O)CCCC(=O)OO, O=C(O)C[CH]CC(=O)OO + [H], 100.3
vinyl: C=CCCCC(=O)OO, C=CC[CH]CC(=O)OO + [H], 100.5
fluoro: O=C(CCCF)OO, O=C(C[CH]CF)OO + [H], 101.2